Computed vibrations (gas phase, harmonic):

C=CC/C=C\C=C\c1ccc(C(F)(F)F)cc1, C14H13F3:

Harmonic vibrations (cm^-1): 5, 10, 18, 47, 62, 109, 128, 143, 171, 213, 232, 257, 274, 364, 385, 405, 410, 444, 456, 514, 550, 578, 586, 606, 636, 650, 660, 743, 770, 776, 843, 847, 857, 888, 894, 941, 958, 967, 978, 989, 1003, 1011, 1026, 1034, 1091, 1092, 1129, 1143, 1174, 1204, 1205, 1219, 1241, 1272, 1296, 1325, 1333, 1341, 1350, 1354, 1361, 1433, 1447, 1458, 1493, 1557, 1618, 1656, 1664, 1689, 1691, 3032, 3064, 3142, 3146, 3149, 3157, 3171, 3175, 3182, 3191, 3206, 3218, 3244
Zero-point energy: 6.345 eV
Entropy at 298.15 K (vibrations below 60 cm^-1 counted as 60): 541.4 J/(mol K)
Rotational constants (GHz): 1.200, 0.148, 0.139

C#CC[C@H](C=C)OC/C=C\S, C9H12OS:

Harmonic vibrations (cm^-1): 19, 36, 56, 107, 113, 127, 149, 191, 235, 294, 304, 334, 342, 407, 492, 519, 557, 622, 642, 654, 683, 720, 751, 820, 945, 949, 953, 961, 981, 1008, 1015, 1031, 1070, 1091, 1116, 1151, 1214, 1233, 1300, 1313, 1325, 1356, 1368, 1394, 1417, 1445, 1481, 1503, 1664, 1691, 2176, 2722, 3006, 3031, 3057, 3097, 3106, 3152, 3170, 3174, 3199, 3246, 3464
Zero-point energy: 5.006 eV
Entropy at 298.15 K (vibrations below 60 cm^-1 counted as 60): 476.2 J/(mol K)
Rotational constants (GHz): 1.268, 0.514, 0.486

O=C(N[C@H]1CCC[C@H]2SCO[C@H]21)[C@H]1CC[C@H]2CNC[C@H]2OC1, C16H26N2O3S:

Harmonic vibrations (cm^-1): 18, 34, 40, 56, 63, 75, 108, 156, 167, 185, 212, 238, 245, 255, 284, 301, 308, 317, 336, 356, 370, 403, 425, 438, 470, 522, 530, 553, 576, 586, 625, 630, 676, 686, 725, 732, 756, 768, 797, 828, 848, 871, 893, 898, 902, 906, 935, 956, 961, 965, 975, 990, 997, 1006, 1023, 1040, 1050, 1068, 1075, 1092, 1102, 1103, 1123, 1132, 1138, 1148, 1155, 1166, 1187, 1190, 1198, 1202, 1225, 1238, 1242, 1252, 1256, 1272, 1280, 1301, 1306, 1321, 1324, 1326, 1333, 1338, 1345, 1349, 1364, 1371, 1376, 1377, 1379, 1386, 1390, 1403, 1406, 1408, 1414, 1428, 1447, 1487, 1490, 1495, 1498, 1502, 1503, 1510, 1516, 1524, 1575, 1726, 2948, 2966, 3010, 3014, 3022, 3023, 3024, 3024, 3028, 3034, 3047, 3047, 3051, 3073, 3073, 3077, 3085, 3088, 3094, 3094, 3096, 3100, 3109, 3129, 3535, 3545
Zero-point energy: 11.479 eV
Entropy at 298.15 K (vibrations below 60 cm^-1 counted as 60): 600.7 J/(mol K)
Rotational constants (GHz): 0.382, 0.198, 0.165

FC(F)(F)O/C=C/c1ccnc2ccccc12, C12H8F3NO:

Harmonic vibrations (cm^-1): 15, 44, 54, 78, 124, 170, 186, 206, 232, 312, 351, 431, 439, 460, 475, 489, 519, 536, 582, 593, 626, 643, 668, 694, 765, 778, 803, 826, 836, 866, 882, 887, 931, 944, 976, 985, 1004, 1030, 1049, 1101, 1157, 1161, 1185, 1213, 1233, 1248, 1267, 1283, 1319, 1332, 1340, 1360, 1398, 1426, 1457, 1498, 1549, 1612, 1632, 1662, 1722, 3163, 3185, 3189, 3195, 3197, 3207, 3214, 3214
Zero-point energy: 4.848 eV
Entropy at 298.15 K (vibrations below 60 cm^-1 counted as 60): 491.3 J/(mol K)
Rotational constants (GHz): 1.133, 0.197, 0.175

O=C(Nc1ccccc1)Nc1ccccc1C(F)F, C14H12F2N2O:

Harmonic vibrations (cm^-1): 19, 24, 40, 59, 73, 90, 134, 160, 175, 236, 253, 300, 335, 346, 400, 413, 424, 488, 502, 509, 514, 541, 560, 568, 624, 643, 685, 699, 703, 741, 761, 765, 779, 845, 864, 874, 893, 910, 918, 980, 983, 1005, 1008, 1012, 1027, 1055, 1064, 1076, 1101, 1111, 1156, 1173, 1180, 1201, 1220, 1267, 1274, 1302, 1322, 1328, 1345, 1361, 1385, 1412, 1454, 1479, 1498, 1535, 1542, 1582, 1635, 1648, 1654, 1659, 1773, 3098, 3163, 3187, 3190, 3196, 3202, 3210, 3211, 3222, 3255, 3619, 3620
Zero-point energy: 6.499 eV
Entropy at 298.15 K (vibrations below 60 cm^-1 counted as 60): 540.9 J/(mol K)
Rotational constants (GHz): 0.758, 0.185, 0.162

NC/C=C/C=C\C=C/C(F)F, C8H11F2N:

Harmonic vibrations (cm^-1): 26, 29, 68, 70, 143, 165, 199, 230, 243, 270, 339, 409, 422, 483, 557, 598, 623, 720, 750, 803, 832, 863, 940, 967, 973, 1004, 1007, 1018, 1081, 1089, 1128, 1143, 1166, 1191, 1252, 1272, 1291, 1335, 1336, 1371, 1372, 1428, 1434, 1486, 1501, 1625, 1659, 1696, 1698, 2974, 3046, 3131, 3143, 3153, 3175, 3190, 3193, 3202, 3508, 3598
Zero-point energy: 4.874 eV
Entropy at 298.15 K (vibrations below 60 cm^-1 counted as 60): 459.9 J/(mol K)
Rotational constants (GHz): 3.273, 0.296, 0.286